Computed isomers of C3H6BNO4 (gas phase, 298.15 K, ±0.008 eV):

isomer             relative enthalpy (eV)
O=CC/C(=N\O)B(O)O  0.000
O=CC/C(=N/O)B(O)O  0.082